Reaction thermochemistry, calculated (gas phase, 298.15 K, ±0.7 kcal/mol)

reaction: type; reaction enthalpy (kcal/mol)
C=C(C)CC(=O)C(=O)CCN + O (water) -> CC(C)(O)CC(=O)C(=O)CCN: addition of water to the C=C bond; -14.8